## Calculated conformers (gas phase, atoms numbered as in the SMILES, hydrogens last, from a machine-learned potential, ±0.004 eV)

### CC(C)(C)[C@@]1(/N=C\c2ccccc2CCO)CN[C@@H](C(F)F)S1

conformer,shape,relative energy (eV)
1,C1-C2-C5-N6 -66°; C2-C5-N6-C7 126°; N6-C7-C8-C9 -66°; C12-C13-C14-C15 112°; C13-C14-C15-O16 -54°; hydrogen bond O16-H···N18 1.97 Å,0.000
2,C1-C2-C5-N6 62°; C2-C5-N6-C7 -120°; N6-C7-C8-C9 76°; C12-C13-C14-C15 89°; C13-C14-C15-O16 -63°,0.045
3,C1-C2-C5-N6 178°; C2-C5-N6-C7 -177°; N6-C7-C8-C9 -90°; C12-C13-C14-C15 42°; C13-C14-C15-O16 -75°,0.064

### CC(C)(C)[C@@]1(/N=C/c2cnsc2)CCCS1

conformer,shape,relative energy (eV)
1,C1-C2-C5-N6 -180°; C2-C5-N6-C7 -128°; N6-C7-C8-C9 0°,0.000
2,C1-C2-C5-N6 -173°; C2-C5-N6-C7 -120°; N6-C7-C8-C9 1°,0.000
3,C1-C2-C5-N6 -56°; C2-C5-N6-C7 -124°; N6-C7-C8-C9 -179°,0.016
4,C1-C2-C5-N6 71°; C2-C5-N6-C7 -113°; N6-C7-C8-C9 1°,0.064
5,C1-C2-C5-N6 -169°; C2-C5-N6-C7 -114°; N6-C7-C8-C9 -179°,0.080

### CC(C)(C)[C@@]1(/N=C\c2cnsc2)CCCS1

conformer,shape,relative energy (eV)
1,C1-C2-C5-N6 64°; C2-C5-N6-C7 -171°; N6-C7-C8-C9 89°,0.000
2,C1-C2-C5-N6 -170°; C2-C5-N6-C7 -118°; N6-C7-C8-C9 62°,0.011
3,C1-C2-C5-N6 -54°; C2-C5-N6-C7 -172°; N6-C7-C8-C9 -94°,0.012
4,C1-C2-C5-N6 -62°; C2-C5-N6-C7 175°; N6-C7-C8-C9 -102°,0.054
5,C1-C2-C5-N6 71°; C2-C5-N6-C7 -109°; N6-C7-C8-C9 -97°,0.064

### CC(C)(C)C1(NC(=O)NCNC2(C#N)CNCNC2)CCC1

conformer,shape,relative energy (eV)
1,C1-C2-C5-N6 -58°; C2-C5-N6-C7 -90°; C5-N6-C7-O8 -1°; N6-C7-N9-C10 172°; C7-N9-C10-N11 -66°; N11 on C12 equatorial; C13 on C12 axial; hydrogen bond N11-H···O8 2.30 Å,0.000
2,C1-C2-C5-N6 57°; C2-C5-N6-C7 -88°; C5-N6-C7-O8 0°; N6-C7-N9-C10 173°; C7-N9-C10-N11 -67°; N11 on C12 axial; C13 on C12 equatorial; hydrogen bond N11-H···O8 2.27 Å,0.020
3,C1-C2-C5-N6 -178°; C2-C5-N6-C7 -89°; C5-N6-C7-O8 -3°; N6-C7-N9-C10 162°; C7-N9-C10-N11 -74°; N11 on C12 equatorial; C13 on C12 axial,0.100
4,C1-C2-C5-N6 56°; C2-C5-N6-C7 108°; C5-N6-C7-O8 156°; N6-C7-N9-C10 178°; C7-N9-C10-N11 63°; N11 on C12 equatorial; C13 on C12 axial,0.140
5,C1-C2-C5-N6 -176°; C2-C5-N6-C7 87°; C5-N6-C7-O8 1°; N6-C7-N9-C10 -170°; C7-N9-C10-N11 -174°,0.403

### CC(C)(C)[C@@]1(NN)CC[C@@H](CO[C@H]2CCNC2)C[C@H]1NO

conformer,shape,relative energy (eV)
1,C1-C2-C5-N6 41°; C2-C5-N6-N7 -177°; C5-N6-N7-H32 -148°; C9-C10-C11-O12 -176°; C10-C11-O12-C13 178°; C2 on C5 axial; N6 on C5 equatorial; C11 on C10 equatorial; N20 on C19 equatorial; hydrogen bond N6-H···O21 2.28 Å,0.000
2,C1-C2-C5-N6 86°; C2-C5-N6-N7 -71°; C5-N6-N7-H32 153°; C9-C10-C11-O12 -68°; C10-C11-O12-C13 172°; C2 on C5 equatorial; N6 on C5 axial; C11 on C10 axial; N20 on C19 axial,0.023
3,C1-C2-C5-N6 156°; C2-C5-N6-N7 169°; C5-N6-N7-H32 150°; C9-C10-C11-O12 -59°; C10-C11-O12-C13 -81°; C2 on C5 axial; N6 on C5 equatorial; C11 on C10 equatorial; N20 on C19 equatorial,0.087
4,C1-C2-C5-N6 162°; C2-C5-N6-N7 49°; C5-N6-N7-H32 -41°; C9-C10-C11-O12 59°; C10-C11-O12-C13 173°; hydrogen bond N6-H···O21 2.24 Å,0.119
5,C1-C2-C5-N6 151°; C2-C5-N6-N7 67°; C5-N6-N7-H32 -157°; C9-C10-C11-O12 -61°; C10-C11-O12-C13 -75°; C2 on C5 axial; N6 on C5 equatorial; C11 on C10 equatorial; N20 on C19 equatorial,0.173

### CC(C)(C)[C@@]1(NN)CCN[C@@H]2N[C@@H](OC(F)(F)F)C[C@@H]21

conformer,shape,relative energy (eV)
1,C1-C2-C5-N6 -173°; C2-C5-N6-N7 84°; C5-N6-N7-H31 95°; N12-C13-O14-C15 -142°; C13-O14-C15-F16 -176°; C2 on C5 equatorial; N6 on C5 axial; N12 on C11 axial; C19 on C20 equatorial; hydrogen bond N6-H···N12 2.24 Å,0.000
2,C1-C2-C5-N6 160°; C2-C5-N6-N7 71°; C5-N6-N7-H31 -87°; N12-C13-O14-C15 -88°; C13-O14-C15-F16 176°; C2 on C5 equatorial; N6 on C5 axial; N12 on C11 axial; C19 on C20 equatorial; hydrogen bond N6-H···N12 2.19 Å,0.029
3,C1-C2-C5-N6 -63°; C2-C5-N6-N7 169°; C5-N6-N7-H31 -96°; N12-C13-O14-C15 -145°; C13-O14-C15-F16 -177°; hydrogen bond N7-H···N10 2.06 Å,0.080
4,C1-C2-C5-N6 -63°; C2-C5-N6-N7 180°; C5-N6-N7-H31 -93°; N12-C13-O14-C15 -147°; C13-O14-C15-F16 64°; hydrogen bond N7-H···N12 2.19 Å,0.101
5,C1-C2-C5-N6 155°; C2-C5-N6-N7 65°; C5-N6-N7-H31 151°; N12-C13-O14-C15 -88°; C13-O14-C15-F16 -67°; C2 on C5 axial; N6 on C5 equatorial; N12 on C11 equatorial; C19 on C20 axial,0.110